Geometry (computed, isolated molecules, Å, at the energy minimum)

**COC[C@@]1(C(=O)OCB(O)O)CC[C@H]1P(C)C, C10H20BO5P**

Rotational constants (GHz): 0.650, 0.285, 0.266

37
C10H20BO5P
H 3.4174 -2.5928 0.9381
C 3.1097 -1.6793 0.4298
H -2.4363 -0.9905 -2.7744
H -0.7342 -0.5915 3.5866
H -0.4816 0.3818 -2.1294
O 2.6192 0.3595 1.9411
C -0.3950 -0.9660 -0.4441
C -1.1285 0.1060 -1.2941
H 0.3895 2.2812 0.3088
O -0.1828 0.0456 1.6909
O 4.8313 -0.0437 1.4114
H 1.6926 0.1082 1.8114
P -1.8026 1.6198 -0.4933
H 3.5623 -1.6727 -0.5622
H -0.5630 -1.9720 1.4571
O 1.6760 -1.8031 0.3052
H 5.4262 -0.5924 0.9023
H -0.1788 1.0900 3.4235
H -3.0302 -0.9895 -1.1046
C -0.2924 2.6604 -0.4502
O 1.7396 -0.2010 -1.2656
H -1.9159 2.3919 -2.8288
H -1.4894 -2.9184 -0.7271
H -0.4967 -2.3996 -2.1054
H -3.4572 1.7018 -2.2765
B 3.5192 -0.3935 1.2801
H -0.5695 3.6811 -0.1864
H -1.9162 -0.8789 1.0673
C -0.7632 0.3020 2.9579
C -1.1185 -2.0571 -1.2808
H 0.2201 2.6652 -1.4131
C -0.8313 -1.0125 1.0054
C 1.1099 -0.9275 -0.5384
H -2.9873 3.3192 -1.7606
C -2.6094 2.3231 -1.9888
C -2.1367 -0.9873 -1.7298
H -1.7966 0.6325 2.8367

**COC[C@@]1(N(C)c2nncc3cnccc23)NC[C@H](C(C)C)S1, C16H23N5OS**

Rotational constants (GHz): 0.316, 0.193, 0.152

46
C16H23N5OS
C 2.6925 -0.5646 0.5338
H -0.6003 -3.1803 -1.0452
N 2.3871 3.8341 -2.7358
H -0.9524 -2.8468 4.8203
N 0.3136 -2.1642 0.5284
C 1.0738 4.0068 0.7286
N 0.7749 1.8902 1.5891
O -0.3238 -1.9842 3.1062
H 0.2017 0.0227 3.0641
C -3.7265 -0.1570 -1.4405
H 2.6716 -1.6360 0.3619
C 0.4764 -0.9312 2.6150
S -1.3634 -0.0985 0.6926
C -2.4368 -0.9087 -1.7451
H -0.1127 -2.7909 1.2013
H -1.7260 -0.2138 -2.2039
H -3.3727 -2.7926 -2.2610
C 1.6597 2.1168 -0.6383
C 1.2454 1.3434 0.4958
C -0.4549 -2.1562 -0.7052
C 2.4169 2.4838 -2.8716
C -1.7877 -1.4374 -0.4690
H 1.5306 -1.1342 2.8403
C -0.3397 -2.0035 4.5158
C -2.7104 -2.0537 -2.7169
H -2.4874 -2.1128 0.0328
H 2.0917 0.5321 -2.0494
H 1.9376 5.3958 -1.4874
C 2.0694 1.5981 -1.8794
H 0.6697 -2.1262 4.9197
H 3.1317 -0.3603 1.5150
C 1.9766 4.3166 -1.5832
H -4.1860 0.2104 -2.3581
C 1.5889 3.5041 -0.4950
H 0.9849 5.0740 0.8904
H -3.1998 -1.6799 -3.6161
H -1.7957 -2.5611 -3.0209
N 1.3243 -0.0534 0.4127
C 0.2893 -0.8436 1.1005
H -3.5450 0.6951 -0.7863
H 0.1087 -1.6147 -1.4680
H 2.7358 2.1241 -3.8403
H -4.4429 -0.8170 -0.9470
H 3.3200 -0.0934 -0.2198
H -0.7687 -1.0800 4.9124
N 0.6605 3.2481 1.7065

**COC[C@@]1(NC(=O)[C@@]2(B(O)O)CCO[C@H](S(N)(=O)=O)C2)[C@H](Cl)[C@@H]1C, C12H22BClN2O7S**

Rotational constants (GHz): 0.321, 0.117, 0.115

46
C12H22BClN2O7S
O -0.2214 -1.0458 -0.7380
C -3.1508 1.3403 0.8818
H -2.8944 1.2371 -2.1458
C -2.9703 0.3484 -1.5048
N -0.9653 1.0343 -0.2786
H -4.9352 0.4743 -3.2309
H -3.6001 -0.7760 0.8981
H 2.9830 -4.1369 1.7154
H 3.4064 -2.9084 2.7853
C 0.0248 0.1208 -0.4849
H -1.3701 -1.5110 1.8548
H -0.7202 1.9843 -0.0503
H 2.3494 0.7361 2.9086
C 2.3369 -1.4678 0.5135
H 3.5717 0.4779 1.6618
C 1.7293 1.3810 0.9369
C -1.7829 -0.5382 2.1134
Cl -2.4069 2.5989 1.8545
H -4.4258 -1.2113 -2.9847
C 1.4502 0.6873 -0.4295
C 2.5018 0.4563 1.8691
C -2.3323 0.6452 -0.1701
C 2.4463 -0.4626 -0.6307
H -5.9628 -0.6371 -2.2986
C -4.9373 -0.3615 -2.5249
H 2.3070 2.2954 0.7963
O 4.8970 -1.4678 1.0872
O 1.1723 3.0194 -1.3655
H 2.2622 -0.9787 -1.5682
C -2.7709 -0.1026 1.0688
H -2.2711 -0.6092 3.0849
H 1.5694 -2.2080 0.3000
H -4.1737 1.5770 0.6390
O -4.3201 0.0001 -1.3100
H 0.7926 1.6755 1.4095
H 3.4565 -0.0513 -0.6727
H 1.2053 3.6212 -2.1103
B 1.5501 1.7310 -1.6250
N 3.6424 -3.4045 1.9368
O 1.9850 1.2821 -2.8322
H 2.0197 1.9313 -3.5359
S 3.8809 -2.3865 0.6789
O 4.0292 -3.1953 -0.4875
O 2.0201 -0.8845 1.7567
H -2.4219 -0.4721 -1.9797
H -0.9561 0.1619 2.2073

**COC[C@@]1(NN)C[C@@H]2C[C@@H](F)c3snnc3[C@@H]21, C10H15FN4OS**

Rotational constants (GHz): 0.726, 0.319, 0.250

32
C10H15FN4OS
H 2.4899 1.0459 -0.2745
H -0.4981 0.4853 2.0195
H 2.6876 1.9010 3.1747
H 2.8587 -0.5016 0.5123
H 3.3045 2.3032 1.5556
C -1.3371 0.4587 -1.2567
H -0.4040 -2.0492 0.3069
C 2.9631 1.4932 2.2065
S -3.2487 -0.2649 -2.6741
N 1.7576 -0.0987 -2.3509
H 0.3616 -1.4494 -1.7697
N 1.1939 -1.0028 -1.3964
H -2.6812 -2.0316 0.0282
C 2.1049 0.2888 0.4121
C -0.3806 0.6693 -0.1381
N -2.0407 0.6807 -3.3630
C 0.0899 -1.2274 0.8302
O 1.8224 0.8622 1.6726
H 3.7827 0.7799 2.3352
H 2.3097 -0.6450 -2.9949
C 0.8458 -0.3277 -0.1671
H 1.0294 0.3886 -2.8652
C -2.3562 -0.3051 1.2950
H 0.6732 -1.6317 1.6542
C -2.4931 -0.2771 -1.1629
F -4.3401 -0.9372 0.1408
C -2.9519 -0.9752 0.0725
H -0.1212 1.7228 -0.0440
H -2.8765 0.6456 1.4279
H -2.5592 -0.9203 2.1718
N -1.1218 0.9713 -2.5094
C -0.8643 -0.0518 1.1508

**COC[C@@]1(NN)C[C@@H]2C[C@@H](F)c3snnc3[C@H]21, C10H15FN4OS**

Rotational constants (GHz): 0.628, 0.285, 0.263

32
C10H15FN4OS
H 0.0449 1.5892 -1.6995
H 2.3661 0.7495 -3.3285
C 0.4777 -0.9481 0.9274
H 1.3849 0.5788 -1.1181
C -0.5909 -0.2333 -0.7885
F 2.3554 -0.1222 3.2270
C 1.3512 0.6931 -3.7332
N -1.8708 -0.1128 -1.4547
O 0.5068 -0.0464 -2.8798
C 0.4930 1.1684 2.6320
C 0.4039 0.5582 -1.6054
S 0.7717 2.7007 3.2871
H 1.4537 -0.5191 0.6867
H 0.9734 1.7096 -3.8742
H -2.9366 -1.8345 -1.3742
N -2.8675 -0.9540 -0.8768
H -1.5373 -0.2506 1.0878
H -3.7521 -0.4767 -0.9692
C 0.9566 -0.1504 3.1993
H 1.2253 -2.1731 2.5955
N -0.0099 3.4872 2.0212
H 0.6395 -0.2523 4.2367
H 0.6688 -2.1324 -0.9962
C -0.2006 1.3518 1.4520
H 1.3753 0.1812 -4.6907
H -0.4740 -1.6941 2.7069
C 0.5168 -1.3748 2.3755
H -1.7368 -0.3202 -2.4370
N -0.4680 2.6512 1.1503
C -0.0504 -1.6450 -0.3425
H -0.8873 -2.3074 -0.1264
C -0.5830 0.1285 0.7092

**COC[C@@]1(S(=O)(=O)CN(C)C)C[C@@H](B(O)O)N[C@@H]1CO, C10H23BN2O6S**

Rotational constants (GHz): 0.438, 0.211, 0.197

43
C10H23BN2O6S
N 3.1179 0.4367 -1.4760
H 0.4420 -1.1868 4.0260
H 4.5160 1.0983 -0.0753
C 2.2058 -0.0805 -0.4959
H 1.4561 0.2624 3.8324
H 2.5884 0.0241 0.5142
C 1.2508 -0.7381 3.4427
H -0.1105 1.0973 2.2395
O 0.9139 -0.6865 2.0717
C 4.4825 0.5037 -0.9854
C -1.9244 2.4163 0.0617
H -4.0216 -3.2765 1.1241
O -3.2410 -2.9797 0.6513
H -1.0988 -0.3763 2.3827
H 5.1027 0.9922 -1.7346
C -0.8632 -1.2624 -0.2486
H -2.3320 -1.6319 -1.8204
O 1.0453 2.1843 0.1531
B -3.4421 -1.7777 0.0454
H -0.1508 -1.4877 -1.0398
H -0.7822 -2.0473 0.5015
C -0.2488 0.0797 1.8581
H 2.0012 -0.2400 -3.1005
H 2.1417 -1.3520 3.5338
N -2.5503 0.2977 -1.0166
H -1.4200 2.7488 -0.8475
H -1.4069 2.8589 0.9086
C 3.0280 -0.2616 -2.7461
H 4.9087 -0.4892 -0.7795
O -4.6252 -1.1277 0.1838
H -3.7310 2.4551 -0.6125
S 0.7294 0.9666 -0.5411
H -2.0306 0.6227 -1.8277
C -0.5761 0.1211 0.3780
H 1.9087 -1.1218 -0.6553
C -2.2893 -1.1460 -0.8426
H 3.3628 -1.3069 -2.6640
O -3.2615 2.8852 0.1066
C -1.9169 0.8987 0.1543
O 0.2718 1.0309 -1.9088
H 3.6536 0.2450 -3.4782
H -2.5385 0.6415 1.0209
H -4.5656 -0.2907 -0.2942